Bonds broken and formed (calculated, isolated molecules, 298.15 K, bond dissociation enthalpies in kcal/mol, from a machine-learned potential, ±0.5 kcal/mol)

CC(=O)COC[N+](=O)[O-] + chloromethane (CCl) → methane (C) + CC(=O)C(Cl)OC[N+](=O)[O-]
Broken: H-C in CC(=O)COC[N+](=O)[O-] 87.5, C-Cl in chloromethane (CCl) 83.6
Formed: H-C in methane (C) 104.7, C-Cl in CC(=O)C(Cl)OC[N+](=O)[O-] 71.4
ΔH = 171.1 - 176.1 = -5.0 kcal/mol

PC=CCc1ccccc1 + ammonia (N) → NCC=CP + benzene (c1ccccc1)
Broken: C-C in PC=CCc1ccccc1 87.7, N-H in ammonia (N) 107.2
Formed: C-N in NCC=CP 69.6, C-H in benzene (c1ccccc1) 112.6
ΔH = 194.9 - 182.2 = 12.7 kcal/mol

CN(C)N1CC(Cc2ccccc2)CC1=O + hydrogen bromide (Br) → BrCc1ccccc1 + CN(C)N1CCCC1=O
Broken: C-C in CN(C)N1CC(Cc2ccccc2)CC1=O 76.3, Br-H in hydrogen bromide (Br) 87.2
Formed: C-Br in BrCc1ccccc1 58.5, C-H in CN(C)N1CCCC1=O 98.0
ΔH = 163.5 - 156.5 = 7.0 kcal/mol

O=[N+]([O-])c1ccccc1C(F)(F)F + methane (C) → Cc1cccc(C(F)(F)F)c1[N+](=O)[O-] + hydrogen ([H][H])
Broken: C-H in O=[N+]([O-])c1ccccc1C(F)(F)F 115.9, C-H in methane (C) 104.7
Formed: C-C in Cc1cccc(C(F)(F)F)c1[N+](=O)[O-] 107.0, H-H in hydrogen ([H][H]) 104.1
ΔH = 220.6 - 211.1 = 9.5 kcal/mol

C=C(O)C[N+](=O)[O-] + ammonia (N) → C=C(O)CN + O=[NH+][O-]
Broken: C-N in C=C(O)C[N+](=O)[O-] 47.8, N-H in ammonia (N) 107.2
Formed: C-N in C=C(O)CN 75.5, N-H in O=[NH+][O-] 70.4
ΔH = 155.0 - 145.9 = 9.1 kcal/mol